A distorted molecule, computed positions (Å), displacements from the relaxed shape (Å), forces (kcal/mol/Å, ±0.2) and work on the way back, half of force times distance (kcal/mol). Atoms in the order of the SMILES, hydrogens last

C#CC/C(=C\C=C)C(=O)OC(C)=O

23
positions, displacements, forces, work
C 1.938 3.441 0.204 -0.051 0.012 -0.076 -119.7 -77.2 17.1 -1.9
C 0.867 2.769 0.340 -0.037 -0.137 0.017 96.1 101.3 -21.3 8.9
C -0.518 2.319 0.371 -0.116 0.071 0.015 85.9 -81.8 -114.6 8.7
C -0.288 0.806 -0.009 0.009 0.047 -0.124 -23.9 -66.1 54.3 5.0
C -0.047 0.156 -1.228 0.043 -0.055 -0.130 -17.1 13.5 75.7 5.7
C 0.106 0.967 -2.374 0.030 0.004 -0.049 -16.8 -45.6 4.7 0.5
C 0.123 0.365 -3.534 -0.114 0.006 -0.023 48.0 64.1 -103.0 1.4
C -0.436 -0.103 1.241 0.006 -0.017 -0.074 -6.0 84.6 94.9 4.2
O -0.670 0.379 2.493 0.041 0.062 0.084 28.0 -70.0 -163.8 8.5
O -0.146 -1.401 0.936 0.015 0.021 -0.137 -36.7 -7.7 47.0 3.6
C -0.915 -2.363 1.725 -0.012 0.018 -0.020 38.4 -40.4 -24.0 0.4
C -0.129 -3.713 1.781 -0.010 -0.062 -0.062 21.2 51.6 59.9 3.6
O -1.990 -2.190 2.177 0.022 -0.001 0.046 2.6 13.9 -2.6 0.0
H 2.885 3.842 0.321 -0.058 -0.050 0.067 26.9 10.3 -1.1 1.1
H -1.105 2.569 -0.473 -0.052 -0.130 -0.079 -14.9 36.0 -11.4 1.5
H -0.880 2.495 1.274 -0.017 0.085 -0.054 -50.0 4.0 87.3 1.8
H -0.038 -0.979 -1.285 -0.003 -0.113 -0.110 3.7 41.9 3.5 2.6
H 0.010 1.968 -2.255 -0.072 -0.076 0.015 2.7 67.8 4.0 2.6
H 0.421 0.974 -4.541 0.058 0.046 -0.122 -28.7 -38.1 57.0 5.2
H 0.279 -0.657 -3.524 0.032 0.063 0.066 -1.5 -45.7 -10.7 1.8
H 0.345 -4.027 0.876 0.050 -0.118 0.004 1.9 2.3 -13.1 0.1
H 0.723 -3.512 2.591 0.011 -0.015 0.063 -39.5 -12.5 -39.7 1.4
H -0.816 -4.439 2.184 -0.055 0.005 -0.026 -0.6 -6.2 -0.5 0.0

Sum of the work: 66.5 kcal/mol. Energy above the relaxed shape: 71.5 kcal/mol